Conformers of COC(=O)/C=C/[C@H]1C[C@H]1c1ccc(F)cc1 (calculated, gas phase, atoms numbered as in the SMILES, hydrogens last, machine-learned potential, ±0.4 kJ/mol):

conformer: shape | ΔE (kJ/mol)
- 1: C1-O2-C3-O4 0°; O2-C3-C5-C6 -178°; C5-C6-C7-C8 146°; C8-C9-C10-C11 141° | 0.00
- 2: C1-O2-C3-O4 -1°; O2-C3-C5-C6 180°; C5-C6-C7-C8 145°; C8-C9-C10-C11 142° | 0.04
- 3: C1-O2-C3-O4 0°; O2-C3-C5-C6 1°; C5-C6-C7-C8 148°; C8-C9-C10-C11 141° | 1.68
- 4: C1-O2-C3-O4 1°; O2-C3-C5-C6 179°; C5-C6-C7-C8 -9°; C8-C9-C10-C11 -35° | 5.60
- 5: C1-O2-C3-O4 0°; O2-C3-C5-C6 0°; C5-C6-C7-C8 -2°; C8-C9-C10-C11 -27° | 8.78